Conformers (calculated, isolated molecules, atoms numbered as in the SMILES, hydrogens last, from a machine-learned potential, ±0.1 kcal/mol)

O=P(O)(O)Cc1ccccc1:

conformer: shape | ΔE (kcal/mol)
1: O1-P2-O3-H12 32°; O1-P2-O4-H13 24°; O1-P2-C5-C6 -64°; P2-C5-C6-C7 -105° | 0.00
2: O1-P2-O3-H12 13°; O1-P2-O4-H13 -14°; O1-P2-C5-C6 180°; P2-C5-C6-C7 -89° | 1.14
3: O1-P2-O3-H12 20°; O1-P2-O4-H13 -178°; O1-P2-C5-C6 -174°; P2-C5-C6-C7 92° | 1.17

O=P(O)(O)Cc1ccncc1:

1: O1-P2-O3-H12 -18°; O1-P2-O4-H13 -32°; O1-P2-C5-C6 62°; P2-C5-C6-C7 -70° | 0.00
2: O1-P2-O3-H12 14°; O1-P2-O4-H13 -14°; O1-P2-C5-C6 180°; P2-C5-C6-C7 -90° | 1.01